Computed electron affinities of radicals (gas phase, 298.15 K, machine-learned potential, ±0.03 eV)

| radical | anion | electron affinity (eV) |
| --- | --- | --- |
| O=C([CH]c1ccccc1)c1cccc(C2CC2)c1 | O=C([CH-]c1ccccc1)c1cccc(C2CC2)c1 | 2.275 |
| O=C([CH]c1ccccc1)c1cccc(O)c1 | O=C([CH-]c1ccccc1)c1cccc(O)c1 | 2.352 |
| O=C([CH]c1ccccc1)c1cccc(F)c1 | O=C([CH-]c1ccccc1)c1cccc(F)c1 | 2.414 |
| O=C([CH]c1ccccc1)c1cccc(Cl)c1 | O=C([CH-]c1ccccc1)c1cccc(Cl)c1 | 2.457 |
| [O]c1cccc(C(=O)Cc2ccccc2)c1 | O=C(Cc1ccccc1)c1cccc([O-])c1 | 2.651 |